Bond dissociation enthalpies (calculated, isolated molecules, 298.15 K, ±0.5 kcal/mol)

**COP(=O)(OC)C(C)CCC(N)=O**

{"bond": "C-C", "radicals_formed": "COP(=O)([CH]CCC(N)=O)OC + [CH3] (methyl radical)", "bond_dissociation_enthalpy_kcal_per_mol": 88.1}
{"bond": "C-C", "radicals_formed": "[CH2]C(C)P(=O)(OC)OC + [CH2]C(N)=O", "bond_dissociation_enthalpy_kcal_per_mol": 90.1}
{"bond": "C-C", "radicals_formed": "C[CH]P(=O)(OC)OC + [CH2]CC(N)=O", "bond_dissociation_enthalpy_kcal_per_mol": 91.4}
{"bond": "C-C", "radicals_formed": "[CH2]CC(C)P(=O)(OC)OC + N[C]=O", "bond_dissociation_enthalpy_kcal_per_mol": 92.0}
{"bond": "C-O", "radicals_formed": "[CH3] (methyl radical) + COP([O])(=O)C(C)CCC(N)=O", "bond_dissociation_enthalpy_kcal_per_mol": 92.7}
{"bond": "C-P", "radicals_formed": "CO[P](=O)OC + C[CH]CCC(N)=O", "bond_dissociation_enthalpy_kcal_per_mol": 94.3}
{"bond": "C-H", "radicals_formed": "COP(=O)(OC)[C](C)CCC(N)=O + [H] (hydrogen atom)", "bond_dissociation_enthalpy_kcal_per_mol": 95.8}
{"bond": "C-H", "radicals_formed": "COP(=O)(OC)C(C)C[CH]C(N)=O + [H] (hydrogen atom)", "bond_dissociation_enthalpy_kcal_per_mol": 97.2}
{"bond": "C-H", "radicals_formed": "COP(=O)(OC)C(C)[CH]CC(N)=O + [H] (hydrogen atom)", "bond_dissociation_enthalpy_kcal_per_mol": 98.2}
{"bond": "C-H", "radicals_formed": "[CH2]OP(=O)(OC)C(C)CCC(N)=O + [H] (hydrogen atom)", "bond_dissociation_enthalpy_kcal_per_mol": 100.5}
{"bond": "C-H", "radicals_formed": "[CH2]C(CCC(N)=O)P(=O)(OC)OC + [H] (hydrogen atom)", "bond_dissociation_enthalpy_kcal_per_mol": 102.4}
{"bond": "C-N", "radicals_formed": "COP(=O)(OC)C(C)CC[C]=O + [NH2] (amino radical)", "bond_dissociation_enthalpy_kcal_per_mol": 102.7}
{"bond": "O-P", "radicals_formed": "C[O] (methoxy radical) + CO[P](=O)C(C)CCC(N)=O", "bond_dissociation_enthalpy_kcal_per_mol": 109.5}
{"bond": "N-H", "radicals_formed": "COP(=O)(OC)C(C)CCC([NH])=O + [H] (hydrogen atom)", "bond_dissociation_enthalpy_kcal_per_mol": 115.9}

**COCC(=O)N(C)CS**

{"bond": "C-S", "radicals_formed": "[CH2]N(C)C(=O)COC + [SH] (sulfanyl radical)", "bond_dissociation_enthalpy_kcal_per_mol": 69.1}
{"bond": "C-O", "radicals_formed": "C[O] (methoxy radical) + [CH2]C(=O)N(C)CS", "bond_dissociation_enthalpy_kcal_per_mol": 80.7}
{"bond": "C-C", "radicals_formed": "[CH2]OC + CN([C]=O)CS", "bond_dissociation_enthalpy_kcal_per_mol": 81.8}
{"bond": "C-O", "radicals_formed": "[CH3] (methyl radical) + CN(CS)C(=O)C[O]", "bond_dissociation_enthalpy_kcal_per_mol": 84.9}
{"bond": "C-N", "radicals_formed": "C[N]C(=O)COC + [CH2]S", "bond_dissociation_enthalpy_kcal_per_mol": 85.6}
{"bond": "S-H", "radicals_formed": "COCC(=O)N(C)C[S] + [H] (hydrogen atom)", "bond_dissociation_enthalpy_kcal_per_mol": 88.5}
{"bond": "C-H", "radicals_formed": "CO[CH]C(=O)N(C)CS + [H] (hydrogen atom)", "bond_dissociation_enthalpy_kcal_per_mol": 89.4}
{"bond": "C-N", "radicals_formed": "COCC(=O)[N]CS + [CH3] (methyl radical)", "bond_dissociation_enthalpy_kcal_per_mol": 91.1}
{"bond": "C-N", "radicals_formed": "COC[C]=O + C[N]CS", "bond_dissociation_enthalpy_kcal_per_mol": 91.7}
{"bond": "C-H", "radicals_formed": "COCC(=O)N(C)[CH]S + [H] (hydrogen atom)", "bond_dissociation_enthalpy_kcal_per_mol": 93.5}
{"bond": "C-H", "radicals_formed": "[CH2]N(CS)C(=O)COC + [H] (hydrogen atom)", "bond_dissociation_enthalpy_kcal_per_mol": 94.1}
{"bond": "C-H", "radicals_formed": "[CH2]OCC(=O)N(C)CS + [H] (hydrogen atom)", "bond_dissociation_enthalpy_kcal_per_mol": 97.0}

**C=Cc1cc(Cc2ccccc2)oc1Br**

{"bond": "C-H", "radicals_formed": "C=Cc1cc([CH]c2ccccc2)oc1Br + [H] (hydrogen atom)", "bond_dissociation_enthalpy_kcal_per_mol": 80.0}
{"bond": "C-Br", "radicals_formed": "C=Cc1[c]oc(Cc2ccccc2)c1 + [Br] (bromine atom)", "bond_dissociation_enthalpy_kcal_per_mol": 86.9}
{"bond": "C-C", "radicals_formed": "[CH2]c1cc(C=C)c(Br)o1 + [c]1ccccc1 (phenyl radical)", "bond_dissociation_enthalpy_kcal_per_mol": 87.8}
{"bond": "C-C", "radicals_formed": "C=Cc1c[c]oc1Br + [CH2]c1ccccc1 (benzyl radical)", "bond_dissociation_enthalpy_kcal_per_mol": 101.3}
{"bond": "C-H", "radicals_formed": "C=[C]c1cc(Cc2ccccc2)oc1Br + [H] (hydrogen atom)", "bond_dissociation_enthalpy_kcal_per_mol": 105.6}
{"bond": "C-H", "radicals_formed": "[CH]=Cc1cc(Cc2ccccc2)oc1Br + [H] (hydrogen atom)", "bond_dissociation_enthalpy_kcal_per_mol": 111.8}
{"bond": "C-H", "radicals_formed": "C=Cc1cc(Cc2c[c]ccc2)oc1Br + [H] (hydrogen atom)", "bond_dissociation_enthalpy_kcal_per_mol": 112.7}
{"bond": "C-H", "radicals_formed": "C=Cc1cc(Cc2[c]cccc2)oc1Br + [H] (hydrogen atom)", "bond_dissociation_enthalpy_kcal_per_mol": 112.9}
{"bond": "C-H", "radicals_formed": "C=Cc1cc(Cc2cc[c]cc2)oc1Br + [H] (hydrogen atom)", "bond_dissociation_enthalpy_kcal_per_mol": 112.9}
{"bond": "C-H", "radicals_formed": "C=Cc1[c]c(Cc2ccccc2)oc1Br + [H] (hydrogen atom)", "bond_dissociation_enthalpy_kcal_per_mol": 120.3}
{"bond": "C-C", "radicals_formed": "[CH]=C (vinyl radical) + Brc1[c]cc(Cc2ccccc2)o1", "bond_dissociation_enthalpy_kcal_per_mol": 125.8}

**C#CCC(C=O)CF**

{"bond": "C-C", "radicals_formed": "C#C[CH2] + O=C[CH]CF", "bond_dissociation_enthalpy_kcal_per_mol": 70.0}
{"bond": "C-C", "radicals_formed": "C#CC[CH]C=O + [CH2]F", "bond_dissociation_enthalpy_kcal_per_mol": 82.0}
{"bond": "C-C", "radicals_formed": "C#CC[CH]CF + [CH]=O (formyl radical)", "bond_dissociation_enthalpy_kcal_per_mol": 82.8}
{"bond": "C-H", "radicals_formed": "C#CCC([C]=O)CF + [H] (hydrogen atom)", "bond_dissociation_enthalpy_kcal_per_mol": 89.2}
{"bond": "C-H", "radicals_formed": "C#C[CH]C(C=O)CF + [H] (hydrogen atom)", "bond_dissociation_enthalpy_kcal_per_mol": 89.7}
{"bond": "C-H", "radicals_formed": "C#CC[C](C=O)CF + [H] (hydrogen atom)", "bond_dissociation_enthalpy_kcal_per_mol": 90.3}
{"bond": "C-H", "radicals_formed": "C#CCC([CH]F)C=O + [H] (hydrogen atom)", "bond_dissociation_enthalpy_kcal_per_mol": 100.1}
{"bond": "C-F", "radicals_formed": "C#CCC([CH2])C=O + [F] (fluorine atom)", "bond_dissociation_enthalpy_kcal_per_mol": 111.9}
{"bond": "C-C", "radicals_formed": "[C]#C + [CH2]C(C=O)CF", "bond_dissociation_enthalpy_kcal_per_mol": 125.2}
{"bond": "C-H", "radicals_formed": "[C]#CCC(C=O)CF + [H] (hydrogen atom)", "bond_dissociation_enthalpy_kcal_per_mol": 133.6}

**COCOC(=O)CC(C)(C)C**

{"bond": "C-O", "radicals_formed": "[CH3] (methyl radical) + CC(C)(C)CC(=O)OC[O]", "bond_dissociation_enthalpy_kcal_per_mol": 82.9}
{"bond": "C-C", "radicals_formed": "[CH2]C(=O)OCOC + C[C](C)C (tert-butyl radical)", "bond_dissociation_enthalpy_kcal_per_mol": 83.8}
{"bond": "C-C", "radicals_formed": "COCOC(=O)C[C](C)C + [CH3] (methyl radical)", "bond_dissociation_enthalpy_kcal_per_mol": 87.7}
{"bond": "C-O", "radicals_formed": "C[O] (methoxy radical) + [CH2]OC(=O)CC(C)(C)C", "bond_dissociation_enthalpy_kcal_per_mol": 89.1}
{"bond": "C-O", "radicals_formed": "[CH2]OC + CC(C)(C)CC([O])=O", "bond_dissociation_enthalpy_kcal_per_mol": 89.2}
{"bond": "C-C", "radicals_formed": "COCO[C]=O + [CH2]C(C)(C)C", "bond_dissociation_enthalpy_kcal_per_mol": 92.9}
{"bond": "C-H", "radicals_formed": "COCOC(=O)[CH]C(C)(C)C + [H] (hydrogen atom)", "bond_dissociation_enthalpy_kcal_per_mol": 95.0}
{"bond": "C-O", "radicals_formed": "COC[O] + CC(C)(C)C[C]=O", "bond_dissociation_enthalpy_kcal_per_mol": 96.4}
{"bond": "C-H", "radicals_formed": "[CH2]OCOC(=O)CC(C)(C)C + [H] (hydrogen atom)", "bond_dissociation_enthalpy_kcal_per_mol": 97.5}
{"bond": "C-H", "radicals_formed": "CO[CH]OC(=O)CC(C)(C)C + [H] (hydrogen atom)", "bond_dissociation_enthalpy_kcal_per_mol": 98.3}
{"bond": "C-H", "radicals_formed": "[CH2]C(C)(C)CC(=O)OCOC + [H] (hydrogen atom)", "bond_dissociation_enthalpy_kcal_per_mol": 102.6}

**O=C1OCCC1Cl**

{"bond": "C-Cl", "radicals_formed": "O=C1[CH]CCO1 + [Cl] (chlorine atom)", "bond_dissociation_enthalpy_kcal_per_mol": 76.1}
{"bond": "C-H", "radicals_formed": "O=C1OCC[C]1Cl + [H] (hydrogen atom)", "bond_dissociation_enthalpy_kcal_per_mol": 91.1}
{"bond": "C-H", "radicals_formed": "O=C1O[CH]CC1Cl + [H] (hydrogen atom)", "bond_dissociation_enthalpy_kcal_per_mol": 98.4}
{"bond": "C-H", "radicals_formed": "O=C1OC[CH]C1Cl + [H] (hydrogen atom)", "bond_dissociation_enthalpy_kcal_per_mol": 98.8}

**COCC(Cl)Cc1ccc(C#N)cc1**

{"bond": "C-C", "radicals_formed": "COC[CH]Cl + [CH2]c1ccc(C#N)cc1", "bond_dissociation_enthalpy_kcal_per_mol": 77.7}
{"bond": "C-O", "radicals_formed": "[CH3] (methyl radical) + N#Cc1ccc(CC(Cl)C[O])cc1", "bond_dissociation_enthalpy_kcal_per_mol": 84.6}
{"bond": "C-Cl", "radicals_formed": "COC[CH]Cc1ccc(C#N)cc1 + [Cl] (chlorine atom)", "bond_dissociation_enthalpy_kcal_per_mol": 85.7}
{"bond": "C-O", "radicals_formed": "C[O] (methoxy radical) + [CH2]C(Cl)Cc1ccc(C#N)cc1", "bond_dissociation_enthalpy_kcal_per_mol": 86.5}
{"bond": "C-C", "radicals_formed": "[CH2]OC + N#Cc1ccc(C[CH]Cl)cc1", "bond_dissociation_enthalpy_kcal_per_mol": 86.5}
{"bond": "C-H", "radicals_formed": "COCC(Cl)[CH]c1ccc(C#N)cc1 + [H] (hydrogen atom)", "bond_dissociation_enthalpy_kcal_per_mol": 90.0}
{"bond": "C-H", "radicals_formed": "CO[CH]C(Cl)Cc1ccc(C#N)cc1 + [H] (hydrogen atom)", "bond_dissociation_enthalpy_kcal_per_mol": 94.6}
{"bond": "C-H", "radicals_formed": "COC[C](Cl)Cc1ccc(C#N)cc1 + [H] (hydrogen atom)", "bond_dissociation_enthalpy_kcal_per_mol": 96.9}
{"bond": "C-H", "radicals_formed": "[CH2]OCC(Cl)Cc1ccc(C#N)cc1 + [H] (hydrogen atom)", "bond_dissociation_enthalpy_kcal_per_mol": 96.9}
{"bond": "C-C", "radicals_formed": "[CH2]C(Cl)COC + N#Cc1cc[c]cc1", "bond_dissociation_enthalpy_kcal_per_mol": 104.7}
{"bond": "C-H", "radicals_formed": "COCC(Cl)Cc1[c]cc(C#N)cc1 + [H] (hydrogen atom)", "bond_dissociation_enthalpy_kcal_per_mol": 113.5}
{"bond": "C-H", "radicals_formed": "COCC(Cl)Cc1c[c]c(C#N)cc1 + [H] (hydrogen atom)", "bond_dissociation_enthalpy_kcal_per_mol": 114.3}
{"bond": "C-C", "radicals_formed": "COCC(Cl)Cc1cc[c]cc1 + [C]#N", "bond_dissociation_enthalpy_kcal_per_mol": 134.3}

**CC(C)(C)C1CC(C(=O)O)C(=O)O1**

{"bond": "C-C", "radicals_formed": "CC(C)(C)C1C[CH]C(=O)O1 + O=[C]O", "bond_dissociation_enthalpy_kcal_per_mol": 86.4}
{"bond": "C-C", "radicals_formed": "[CH3] (methyl radical) + C[C](C)C1CC(C(=O)O)C(=O)O1", "bond_dissociation_enthalpy_kcal_per_mol": 88.0}
{"bond": "C-C", "radicals_formed": "C[C](C)C (tert-butyl radical) + O=C(O)C1C[CH]OC1=O", "bond_dissociation_enthalpy_kcal_per_mol": 88.5}
{"bond": "C-H", "radicals_formed": "CC(C)(C)C1C[C](C(=O)O)C(=O)O1 + [H] (hydrogen atom)", "bond_dissociation_enthalpy_kcal_per_mol": 89.4}
{"bond": "C-H", "radicals_formed": "CC(C)(C)[C]1CC(C(=O)O)C(=O)O1 + [H] (hydrogen atom)", "bond_dissociation_enthalpy_kcal_per_mol": 97.0}
{"bond": "C-H", "radicals_formed": "CC(C)(C)C1[CH]C(C(=O)O)C(=O)O1 + [H] (hydrogen atom)", "bond_dissociation_enthalpy_kcal_per_mol": 99.1}
{"bond": "C-H", "radicals_formed": "[CH2]C(C)(C)C1CC(C(=O)O)C(=O)O1 + [H] (hydrogen atom)", "bond_dissociation_enthalpy_kcal_per_mol": 102.5}
{"bond": "C-O", "radicals_formed": "CC(C)(C)C1CC([C]=O)C(=O)O1 + [OH] (hydroxyl radical)", "bond_dissociation_enthalpy_kcal_per_mol": 111.6}
{"bond": "O-H", "radicals_formed": "CC(C)(C)C1CC(C([O])=O)C(=O)O1 + [H] (hydrogen atom)", "bond_dissociation_enthalpy_kcal_per_mol": 112.5}